Bond dissociation enthalpy by substituent (computed, isolated molecules, 298.15 K, machine-learned potential, ±0.5 kcal/mol):

substituent	molecule	product	bond dissociation enthalpy (kcal/mol)
cyclopropyl	Fc1ccc(CBC2CC2)cc1	Fc1ccc(C[B]C2CC2)cc1 + [H]	103.8
mercapto	Fc1ccc(CBS)cc1	Fc1ccc(C[B]S)cc1 + [H]	104.0
2-thienyl	Fc1ccc(CBc2cccs2)cc1	Fc1ccc(C[B]c2cccs2)cc1 + [H]	104.2
H	BCc1ccc(F)cc1	[BH]Cc1ccc(F)cc1 + [H]	104.9
4-chlorophenyl	Fc1ccc(CBc2ccc(Cl)cc2)cc1	Fc1ccc(C[B]c2ccc(Cl)cc2)cc1 + [H]	105.4

substituent	molecule	product	bond dissociation enthalpy (kcal/mol)
cyano	COCC#CCC#N	[C]#CCOC + [CH2]C#N	113.8
mercapto	COCC#CCS	[C]#CCOC + [CH2]S	116.4
bromo	COCC#CCBr	[C]#CCOC + [CH2]Br	121.8
hydroxymethyl	COCC#CCCO	[C]#CCOC + [CH2]CO	126.0
benzyl	COCC#CCCc1ccccc1	[C]#CCOC + [CH2]Cc1ccccc1	126.2

substituent	molecule	product	bond dissociation enthalpy (kcal/mol)
fluoro	CC(=O)OC(O)C(=O)OCF	CC(=O)OC(O)[C]=O + [O]CF	94.1
acetoxy	CC(=O)OCOC(=O)C(O)OC(C)=O	CC(=O)OC[O] + CC(=O)OC(O)[C]=O	97.0
hydroxy	CC(=O)OC(O)C(=O)OCO	CC(=O)OC(O)[C]=O + [O]CO	99.4
amino	CC(=O)OC(O)C(=O)OCN	CC(=O)OC(O)[C]=O + NC[O]	100.5
aminomethyl	CC(=O)OC(O)C(=O)OCCN	CC(=O)OC(O)[C]=O + NCC[O]	101.5